Geometry (computed, gas phase, Å, at the energy minimum)

**C[Si](C)(CNCc1ccncc1)[C@@]1(S(C)(=O)=O)N[C@@H]1C(N)=O, C13H22N4O3SSi**

44
C[Si](C)(CNCc1ccncc1)[C@@]1(S(C)(=O)=O)N[C@@H]1C(N)=O
C -1.066 -0.699 -0.636
H 2.437 2.213 -3.963
Si 0.804 -0.801 -0.716
C -4.450 -1.613 1.193
H 1.013 -2.690 -2.259
N 3.287 3.595 0.614
H 0.965 -2.687 0.839
H -1.244 1.236 -0.050
H 3.011 0.453 0.891
N -4.044 -3.056 3.072
H 2.308 3.770 0.775
C 2.572 1.600 -3.074
N 1.225 1.708 0.678
N -1.476 0.327 0.332
H 3.858 4.363 0.309
C 1.364 -1.656 -2.271
H -1.607 -0.745 2.768
O 0.003 1.536 -2.613
C 3.600 2.383 0.112
C -4.780 -2.676 2.027
H 0.758 1.094 1.338
O 4.641 2.107 -0.459
H -1.423 -1.668 -0.271
H -5.677 -3.254 1.842
H 2.520 0.546 -3.330
C -3.296 -0.883 1.446
H -3.499 0.269 -0.335
C 2.580 1.302 0.375
H 2.451 -1.680 -2.357
O 1.346 3.393 -1.660
H -3.175 1.216 1.120
H -2.341 -2.669 4.156
C 1.436 -1.704 0.792
H 1.189 -1.189 1.722
C -2.911 0.297 0.592
H 0.948 -1.174 -3.156
C -2.932 -2.351 3.306
H -1.510 -0.544 -1.627
S 1.225 2.010 -2.014
H -5.088 -1.366 0.354
H 2.515 -1.856 0.758
C 1.480 0.973 -0.585
H 3.505 1.842 -2.569
C -2.521 -1.273 2.535

Rotational constants (GHz): 0.494, 0.123, 0.120

**C[Si](C)(CNCc1ccncc1)[C@@]1(S(C)(=O)=O)N[C@H]1C(N)=O, C13H22N4O3SSi**

44
C[Si](C)(CNCc1ccncc1)[C@@]1(S(C)(=O)=O)N[C@H]1C(N)=O
C 3.084 2.512 -2.321
H 2.842 3.146 -3.165
C -2.022 0.098 2.497
S -2.865 -2.570 0.301
H -2.050 1.080 2.973
C -2.105 -3.365 1.680
H 1.181 0.072 1.191
C 2.756 1.856 -0.033
H -1.190 -0.444 2.947
C 3.734 0.887 -0.253
C 0.864 -1.425 -0.894
Si -1.771 0.341 0.670
H -4.106 0.651 -0.038
O -2.988 -3.536 -0.759
H 0.456 -0.417 -2.604
H -1.914 -2.625 2.451
H -2.992 1.378 -1.202
C 4.331 0.793 -1.503
H -2.170 -1.990 -2.114
H -0.532 -3.081 -0.951
C -0.525 -1.996 -0.930
H 2.080 -0.215 -1.995
H -2.827 -4.100 2.029
C -1.669 -1.347 -0.222
H 4.013 0.198 0.532
H 0.089 1.395 -0.630
H 1.704 3.476 -0.989
H 2.699 1.656 2.091
C 2.442 2.692 -1.100
O 1.619 -1.693 0.030
C 2.018 1.919 1.280
N 1.182 -0.666 -1.955
C -3.188 1.229 -0.140
H 1.664 2.936 1.460
N 0.866 1.022 1.353
H -1.187 -3.847 1.358
C -0.211 1.364 0.427
H -0.542 2.383 0.669
H -3.343 2.206 0.320
H -2.960 -0.413 2.713
N 4.011 1.576 -2.541
O -4.035 -1.879 0.764
H 5.093 0.047 -1.690
N -1.537 -1.304 -1.705

Rotational constants (GHz): 0.491, 0.153, 0.139

**CC(=O)Oc1cccc(C(=O)OCF)c1, C10H9FO4**

24
CC(=O)Oc1cccc(C(=O)OCF)c1
H -0.754 -4.770 0.938
H 2.882 4.021 -1.411
H 2.741 3.578 -3.126
C -1.401 -4.255 1.641
O 1.540 1.857 -0.621
C -1.757 -0.215 0.835
O 0.631 -2.938 0.609
H -2.413 -4.646 1.663
C 2.757 3.197 -2.112
O 0.486 2.499 -2.515
C 0.410 1.178 -0.183
C 0.533 -0.176 0.054
C -0.559 -0.874 0.570
C -1.858 1.149 0.585
H -2.594 -0.764 1.237
F -0.862 -4.377 2.889
H 1.460 -0.692 -0.147
C -0.775 1.855 0.077
C -0.380 -2.324 0.820
H 3.589 2.512 -1.970
H -2.783 1.667 0.790
H -0.844 2.914 -0.120
O -1.512 -2.899 1.317
C 1.463 2.503 -1.822

Rotational constants (GHz): 1.645, 0.250, 0.228

**C=C(C)BCCC#N, C6H10BN**

18
C=C(C)BCCC#N
H -2.118 1.230 0.066
C -0.048 -1.074 -0.031
C -0.006 1.641 0.069
C 0.036 -3.561 -0.147
N -0.546 -4.531 0.095
H 0.970 -2.295 -1.505
C 0.676 2.770 -0.200
H -1.018 -1.069 -0.541
H 0.279 3.753 0.028
H -0.310 -1.130 1.032
H -1.382 1.153 1.651
C -1.369 1.698 0.706
H 1.746 0.328 -0.807
B 0.661 0.297 -0.301
H 1.655 2.728 -0.658
H -1.681 2.723 0.901
C 0.748 -2.316 -0.438
H 1.705 -2.345 0.082

Rotational constants (GHz): 6.202, 0.733, 0.664

**CC(C)NNc1nc2c(c(P(C)C)n1)CCN2, C11H20N5P**

37
CC(C)NNc1nc2c(c(P(C)C)n1)CCN2
C -2.840 2.452 -0.515
H -3.275 4.418 0.380
H -3.757 1.934 -0.789
H -0.374 0.601 -3.119
C -1.271 0.311 -0.376
H 2.281 -1.070 -0.120
H -1.068 -2.532 -2.850
C -0.843 -2.001 -1.925
H -3.840 3.032 1.332
C 2.594 -1.656 0.751
C -1.155 2.145 1.112
H 2.869 -3.731 1.251
C 2.601 -3.127 0.384
H 1.620 -3.447 0.028
H 0.189 -1.653 -1.937
H 0.759 -1.940 1.550
H 3.916 -0.140 1.527
H -0.968 -2.691 -1.093
C -1.758 1.540 -0.006
H 4.685 -1.264 0.404
N 1.299 -0.122 2.016
H -1.953 1.413 -3.107
C 0.242 0.428 1.339
C -3.039 3.402 0.685
P -2.029 -0.618 -1.763
C -1.452 0.447 -3.150
H -2.496 3.016 -1.385
N -0.166 1.627 1.811
H 4.299 -1.786 2.054
H 3.324 -3.319 -0.407
C 3.958 -1.182 1.212
N -0.254 -0.262 0.316
N 1.618 -1.479 1.838
H 1.417 0.220 2.954
H -1.722 -0.028 -4.093
N -1.746 3.351 1.378
H -1.663 3.713 2.312

Rotational constants (GHz): 0.587, 0.300, 0.213

**CS(=O)(=O)[C@H]1CC[C@@H](CN)CC1, C8H17NO2S**

29
CS(=O)(=O)[C@H]1CC[C@@H](CN)CC1
H 0.579 3.918 1.348
H 1.948 0.908 -1.979
H 1.358 2.886 -0.771
H -2.661 -2.166 1.322
H 1.042 0.633 2.202
C -0.382 -1.104 -0.418
C 0.170 -0.219 -1.536
H -0.706 -1.055 1.723
C -0.361 -0.390 0.930
C 0.955 2.344 0.093
H 2.085 3.332 1.481
H 0.177 -0.774 -2.473
S -2.030 -1.605 -0.891
H -0.500 0.633 -1.671
C 1.636 0.979 0.161
H 1.701 -0.782 1.386
C 1.578 0.257 -1.185
H 2.689 1.162 0.401
O -2.885 -0.452 -0.850
H -1.837 -3.523 0.477
H -0.115 2.227 -0.081
H 2.244 -0.609 -1.151
N 1.118 3.063 1.355
H -1.054 0.452 0.893
C -2.551 -2.708 0.389
O -1.926 -2.372 -2.102
H -3.515 -3.090 0.059
C 1.052 0.089 1.259
H 0.193 -2.034 -0.370

Rotational constants (GHz): 1.674, 0.456, 0.434